Heats of reaction (computed, gas phase, 298.15 K, machine-learned potential, ±0.03 eV):

| reaction | type | heat of reaction (eV) |
| --- | --- | --- |
| acetic acid, CC(=O)O + CC(C)C1CCCC(N)O1 → CC(=O)NC1CCCC(C(C)C)O1 + water, O | reverse of the hydrolysis of the C(=O)-N bond | -0.103 |